Computed reaction energies (isolated molecules, 298.15 K, machine-learned potential, ±0.7 kcal/mol):

reaction,type,reaction enthalpy (kcal/mol)
CC(CN)COC(F)(F)F + ClCl (chlorine) -> NCC(CCl)COC(F)(F)F + Cl (hydrogen chloride),chlorination of a saturated carbon,-28.2
CC(CN)COC(F)(F)F + ClCl (chlorine) -> CC(COC(F)(F)F)C(N)Cl + Cl (hydrogen chloride),chlorination of a saturated carbon,-35.4
CSc1cncc(C(N)=O)c1 + C (methane) -> CSc1cncc(C)c1 + NC=O (formamide),exchange of groups with methane,8.0
CSc1cncc(C(N)=O)c1 + ClCl (chlorine) -> NC(=O)c1cncc(SCCl)c1 + Cl (hydrogen chloride),chlorination of a saturated carbon,-25.7
CS(=O)(=O)c1cnc(B(O)O)s1 + ClCl (chlorine) -> CS(=O)(=O)c1sc(B(O)O)nc1Cl + Cl (hydrogen chloride),chlorination of the aromatic ring,-22.7
CS(=O)(=O)c1cnc(B(O)O)s1 + ClCl (chlorine) -> O=S(=O)(CCl)c1cnc(B(O)O)s1 + Cl (hydrogen chloride),chlorination of a saturated carbon,-22.7
C#CC=COCF + O (water) -> C#CC(O)COCF,addition of water to the C=C bond,-4.2
C#CC=COCF + Br (hydrogen bromide) -> C#CCC(Br)OCF,addition of hydrogen bromide to the C=C bond,-15.0
NCOCC(=O)O + ClCl (chlorine) -> NCOC(Cl)C(=O)O + Cl (hydrogen chloride),chlorination of a saturated carbon,-28.9
NCOCC(=O)O + CO (methanol) -> COC(=O)COCN + O (water),esterification with methanol,-4.9
CC(C=O)=CCCl + Cl (hydrogen chloride) -> CC(C=O)C(Cl)CCl,addition of hydrogen chloride to the C=C bond,-10.7
CC(C=O)=CCCl + [H][H] (hydrogen) -> CC(C=O)CCCl,hydrogenation of the C=C bond,-26.1
O=CC(CCO)CC1CC1 + [H][H] (hydrogen) -> OCCC(CO)CC1CC1,hydrogenation of the C=O bond,-15.7
O=CC(CCO)CC1CC1 + OO (hydrogen peroxide) -> O=C(O)C(CCO)CC1CC1 + O (water),oxidation of the C(=O)-H group with hydrogen peroxide,-89.1
COP(=O)(OC)OCC(=O)OCCl + O (water) -> CO (methanol) + COP(=O)(O)OCC(=O)OCCl,hydrolysis of the phosphate,2.9
COP(=O)(OC)OCC(=O)OCCl + C (methane) -> CC(=O)OCCl + COP(=O)(OC)OC (trimethyl phosphate),exchange of groups with methane,3.5